Calculated geometry (isolated molecules, Å, at the energy minimum)

24
C8H15N
H 1.9757 -2.2919 -0.2488
H 1.2389 1.3363 -1.6926
H 0.2318 -0.4583 2.5683
C -1.6230 1.6702 -0.0194
C -0.7106 -1.6496 0.9216
H -0.7292 -1.3939 -1.2237
H -1.4185 2.6289 0.4827
H -0.2827 2.0396 -2.2624
H -2.2595 1.8655 -0.8816
C 0.4130 0.6835 0.6793
C -0.1634 -1.9517 -0.4848
H 0.7435 1.5460 1.2648
H 2.3746 -0.2665 1.0729
C 1.2980 -1.4685 -0.4813
C 0.1656 -0.5537 1.4940
H -0.6210 -2.5260 1.5658
C 0.3291 1.8461 -1.3820
N -0.4049 1.0078 -0.4507
H -2.1616 1.0284 0.6752
C 1.4055 -0.4424 0.6287
H -0.2363 -3.0116 -0.7262
H 0.6096 2.8137 -0.9369
H 1.5921 -1.0739 -1.4546
H -1.7666 -1.3780 0.8917
SMILES: CN(C)[C@H]1[C@H]2CCC[C@H]21

24
C8H15N
H -1.9271 2.9697 -0.6610
H 2.3638 -1.3090 -1.2859
C -2.0740 0.9406 0.1703
C -0.0249 2.2735 0.1908
H -1.1155 1.7352 -1.6015
H 0.0859 -0.1106 -1.1763
C 2.3018 -1.3406 -0.1870
H 2.8707 -2.2011 0.1622
H 2.7589 -0.4358 0.2086
H -2.6822 1.3622 0.9727
H 0.9803 0.8440 1.6223
H -0.1752 2.9940 0.9968
C -0.9753 0.0962 0.7784
H -0.7187 -2.7051 0.1579
C -1.3358 2.0589 -0.5848
C 0.3013 -2.6455 -0.2170
N 0.9317 -1.4372 0.2839
H 0.2690 -2.6739 -1.3173
H -1.1942 -0.5736 1.5974
H 0.8529 -3.5176 0.1313
C 0.1814 -0.2778 -0.1000
H 0.7705 2.6564 -0.4497
H -2.7382 0.3753 -0.4845
C 0.2928 0.9218 0.7927
SMILES: CN(C)[C@@H]1[C@H]2CCC[C@H]21

14
C5H7NO
H 1.0369 -0.2876 -1.1865
H 0.7453 -1.2528 1.3562
H -0.6933 -4.1402 -1.3771
H 1.2728 2.6148 0.1253
O 0.4618 2.2622 -0.2466
H -0.6545 0.0874 -1.0166
C 0.3582 -0.3842 0.8285
C 0.1285 -0.5784 -0.6559
H -0.4584 2.6349 1.5635
C -0.1991 -1.9684 -0.9615
H -1.3375 1.6322 0.4004
C -0.4612 -3.1248 -1.1734
C -0.3551 1.8408 0.8268
N 0.1556 0.6640 1.5169
SMILES: C#CC/C=N\CO

42
C13H22N4OS2
H -2.0725 -1.9288 -0.4772
C 0.7764 0.0188 0.3054
H 4.3817 1.3053 -2.6810
C -0.7332 0.1209 0.6775
S 3.2528 1.9575 -2.3844
H -0.1571 2.6593 -0.4543
C 3.0882 -0.6121 -1.4109
H 0.7120 0.7241 -1.7275
H -2.5855 -1.7526 -2.9933
H 1.3250 0.2571 1.2226
H 2.6153 -0.8570 -2.3659
C -1.0015 1.3732 1.4903
N -2.5031 -2.2514 2.8062
H -1.7726 -2.5180 3.4511
H 2.8373 -2.6014 -0.6295
C -3.0083 -1.0452 -2.2790
H -2.1775 -0.2398 3.0468
C 2.7301 0.8210 -1.0476
O -0.9831 -0.9928 1.5322
H 1.3430 2.7532 0.4764
S -1.9656 3.3094 2.4222
H 0.7887 -2.1014 0.6806
C 0.9127 2.4657 -0.4850
H 0.5749 -1.6725 -1.0105
H -2.5570 -2.9589 2.0872
N -0.6044 2.7384 3.1776
H -4.0262 -1.3757 -2.0684
C -1.6037 0.0956 -0.5562
C 1.2235 1.0028 -0.7993
C 2.6123 -1.5751 -0.3360
C 1.1191 -1.4169 -0.0961
H -3.0565 -0.0663 -2.7521
H 3.1538 -1.3847 0.5951
C -2.2332 -0.9740 2.2410
N -0.1954 1.6810 2.5586
H 4.1673 -0.6964 -1.5537
H -1.7122 1.0334 -1.0888
H 3.2642 1.1106 -0.1383
C -2.1907 -1.0018 -1.0284
H 1.3287 3.1245 -1.2454
H -3.0346 -0.6956 1.5567
N -2.0329 2.1669 1.2813
SMILES: C/C=C/[C@](OCN)(c1nnsn1)[C@H]1CCC[C@@H](S)[C@@H]1C

42
C13H22N4OS2
C 1.1760 -1.7300 -2.1471
C 0.1141 -1.0016 -1.3010
H -4.0352 2.6029 -0.2334
H 1.8677 -0.0585 -3.2978
H -0.1450 -3.5055 -3.1147
C 1.9088 0.6382 -0.6162
H -1.4860 0.9870 2.8607
O -0.8843 -0.5245 1.5691
H -1.4339 -2.4246 -1.7702
H 3.4437 -0.8475 -0.8076
H -2.6671 2.9895 -1.2830
H -1.3628 -1.7495 3.8557
C -3.2490 2.1747 -0.8561
C 0.8072 -0.3007 -0.1082
N -1.1795 -0.7585 3.9273
H -1.7689 -1.4786 -0.3272
N 0.7166 2.5769 1.8588
H 1.2699 -1.0651 0.5263
H 3.7133 0.5830 -1.7893
H 1.6116 -2.5352 -1.5494
C -0.9855 -1.9731 -0.8878
N 1.4775 0.5972 2.7230
H -0.1829 -0.6442 4.0594
H 2.4116 1.1306 0.2165
H -0.5747 2.2405 -0.3963
H -0.5791 -2.7648 -0.2549
H 1.4610 1.4276 -1.2282
S 1.7726 2.9692 3.0187
N 2.1505 1.4194 3.4609
C 2.9449 -0.1077 -1.4400
H -0.3253 -0.2243 -1.9361
C -1.6003 -0.0903 2.7394
C -1.0683 1.3990 0.0766
C 2.2920 -0.8051 -2.6186
C 0.6763 1.2596 1.8239
H 3.0246 -1.3777 -3.1877
C -2.3836 1.2503 -0.0615
S 0.5105 -2.4834 -3.6714
H -2.6550 -0.3058 2.5748
H -2.8718 0.4103 0.4182
H -3.7416 1.6403 -1.6693
C -0.1706 0.4599 0.8436
SMILES: C/C=C/[C@](OCN)(c1nnsn1)[C@@H]1CCC[C@H](S)[C@H]1C

23
C10H9NO3
H -2.7467 -1.4300 -3.6869
C -1.9896 -0.2956 -1.2569
O -3.1021 -0.7485 -1.1356
H 1.4717 2.9027 3.2376
C -0.0590 -0.3634 0.2647
N 2.6606 1.2292 3.1757
C 1.9787 -0.5243 1.6815
H 3.7055 -0.5273 2.9575
O 0.1335 -1.4676 -0.2016
H 2.1545 -1.5027 1.2596
C -1.6761 -1.5094 -3.5078
C 0.8712 0.2168 1.2781
C -1.2644 0.4485 -0.1639
H -1.1193 -1.4503 -4.4367
H -1.5050 -2.4708 -3.0232
H -1.9383 0.5965 0.6792
C 0.6772 1.4728 1.8432
C 2.8357 0.0229 2.6248
H -0.1628 2.0949 1.5711
H -0.9315 1.4192 -0.5335
C 1.5965 1.9293 2.7823
O -0.3557 0.3773 -2.8236
C -1.2349 -0.4202 -2.5856
SMILES: CC(=O)C(=O)CC(=O)c1ccncc1